Computed conformers of c1ccc2cc(NC[C@H]3CCC[C@@H]4CCNC[C@H]43)ccc2c1 (gas phase, atoms numbered as in the SMILES, hydrogens last, machine-learned potential, ±0.1 kcal/mol)

conformer,shape,energy above the lowest (kcal/mol)
1,C5-C6-N7-C8 11°; C6-N7-C8-C9 -81°; N7-C8-C9-C10 149°; C8 on C9 axial; C14 on C13 equatorial; C17 on C18 equatorial; C12 on C13 equatorial; C9 on C18 equatorial,0.00
2,C5-C6-N7-C8 17°; C6-N7-C8-C9 168°; N7-C8-C9-C10 146°; C8 on C9 axial; C14 on C13 equatorial; C17 on C18 equatorial; C12 on C13 equatorial; C9 on C18 equatorial,0.63
3,C5-C6-N7-C8 -160°; C6-N7-C8-C9 174°; N7-C8-C9-C10 58°; C8 on C9 axial; C14 on C13 equatorial; C17 on C18 equatorial; C12 on C13 equatorial; C9 on C18 equatorial,1.40
4,C5-C6-N7-C8 -154°; C6-N7-C8-C9 163°; N7-C8-C9-C10 147°; C8 on C9 axial; C14 on C13 equatorial; C17 on C18 equatorial; C12 on C13 equatorial; C9 on C18 equatorial,1.93
5,C5-C6-N7-C8 15°; C6-N7-C8-C9 -178°; N7-C8-C9-C10 -70°; C8 on C9 axial; C14 on C13 equatorial; C17 on C18 equatorial; C12 on C13 equatorial; C9 on C18 equatorial,2.33